Bond lengths and angles of N#CCN(C=O)CF (calculated, isolated molecules, atoms numbered as in the SMILES, hydrogens last):

| bond | length (Å) |
| --- | --- |
| N1#C2 | 1.156 |
| C2-C3 | 1.467 |
| C3-N4 | 1.450 |
| N4-C5 | 1.374 |
| C5=O6 | 1.206 |
| N4-C7 | 1.415 |
| C7-F8 | 1.387 |

| angle | value (degrees) |
| --- | --- |
| N1-C2-C3 | 178.2 |
| C2-C3-N4 | 111.0 |
| C3-N4-C5 | 118.7 |
| C3-N4-C7 | 119.3 |
| C5-N4-C7 | 120.8 |
| N4-C5-O6 | 124.5 |
| N4-C7-F8 | 110.8 |